Computed conformers of CN(C)/C=C/C=C\C=C\C=O (gas phase, atoms numbered as in the SMILES, hydrogens last, ±0.4 kJ/mol)

{"conformer": "1", "shape": "C1-N2-C4-C5 -155°; C4-C5-C6-C7 179°; C6-C7-C8-C9 180°; C8-C9-C10-O11 180°", "energy_above_the_lowest_kj_per_mol": 0.0}
{"conformer": "2", "shape": "C1-N2-C4-C5 9°; C4-C5-C6-C7 -179°; C6-C7-C8-C9 -180°; C8-C9-C10-O11 0°", "energy_above_the_lowest_kj_per_mol": 6.7}
{"conformer": "3", "shape": "C1-N2-C4-C5 8°; C4-C5-C6-C7 179°; C6-C7-C8-C9 -26°; C8-C9-C10-O11 180°", "energy_above_the_lowest_kj_per_mol": 11.9}
{"conformer": "4", "shape": "C1-N2-C4-C5 150°; C4-C5-C6-C7 -36°; C6-C7-C8-C9 171°; C8-C9-C10-O11 180°", "energy_above_the_lowest_kj_per_mol": 13.2}
{"conformer": "5", "shape": "C1-N2-C4-C5 -157°; C4-C5-C6-C7 -37°; C6-C7-C8-C9 171°; C8-C9-C10-O11 179°", "energy_above_the_lowest_kj_per_mol": 16.3}